## Conformers (calculated, gas phase, atoms numbered as in the SMILES, hydrogens last, machine-learned potential, ±0.004 eV)

### C#C/C=C/C=C/C=C/[S@@](C)=O

conformer: shape, relative energy (eV)
1: C3-C4-C5-C6 179°; C5-C6-C7-C8 -180°; C7-C8-S9-C10 -119°, 0.000
2: C3-C4-C5-C6 179°; C5-C6-C7-C8 179°; C7-C8-S9-C10 121°, 0.071
3: C3-C4-C5-C6 -180°; C5-C6-C7-C8 21°; C7-C8-S9-C10 -119°, 0.129
4: C3-C4-C5-C6 23°; C5-C6-C7-C8 -179°; C7-C8-S9-C10 -119°, 0.144
5: C3-C4-C5-C6 -180°; C5-C6-C7-C8 22°; C7-C8-S9-C10 120°, 0.198

### C#C/C=C/C=C/C=C\[S@@](C)=O

1: C3-C4-C5-C6 179°; C5-C6-C7-C8 179°; C7-C8-S9-C10 -121°, 0.000
2: C3-C4-C5-C6 -180°; C5-C6-C7-C8 -177°; C7-C8-S9-C10 115°, 0.012
3: C3-C4-C5-C6 8°; C5-C6-C7-C8 178°; C7-C8-S9-C10 -120°, 0.129